Conformers, computed (gas phase, atoms numbered as in the SMILES, hydrogens last, machine-learned potential, ±0.1 kcal/mol)

CSc1cccnc1S(=O)(=O)c1[nH]c(C=O)nc1O

{"conformer": "1", "shape": "C1-S2-C3-C4 -96°; N7-C8-S9-O10 5°; C8-S9-C12-N13 -78°; N13-C14-C15-O16 1°; N17-C18-O19-H28 -176°; hydrogen bond O19-H···O10 1.96 Å", "relative_energy_kcal_per_mol": 0.00}
{"conformer": "2", "shape": "C1-S2-C3-C4 90°; N7-C8-S9-O10 -112°; C8-S9-C12-N13 -77°; N13-C14-C15-O16 0°; N17-C18-O19-H28 -174°; hydrogen bond O19-H···O11 1.99 Å", "relative_energy_kcal_per_mol": 0.56}
{"conformer": "3", "shape": "C1-S2-C3-C4 -91°; N7-C8-S9-O10 122°; C8-S9-C12-N13 -77°; N13-C14-C15-O16 1°; N17-C18-O19-H28 -174°; hydrogen bond O19-H···O10 1.97 Å", "relative_energy_kcal_per_mol": 0.63}
{"conformer": "4", "shape": "C1-S2-C3-C4 -56°; N7-C8-S9-O10 -136°; C8-S9-C12-N13 -73°; N13-C14-C15-O16 1°; N17-C18-O19-H28 179°; hydrogen bond O19-H···O10 2.08 Å", "relative_energy_kcal_per_mol": 1.87}
{"conformer": "5", "shape": "C1-S2-C3-C4 90°; N7-C8-S9-O10 -133°; C8-S9-C12-N13 -73°; N13-C14-C15-O16 0°; N17-C18-O19-H28 -179°; hydrogen bond O19-H···O10 2.03 Å", "relative_energy_kcal_per_mol": 1.98}

NC(=O)c1cnccc1C(F)(F)F

{"conformer": "1", "shape": "H14-N1-C2-O3 -175°; N1-C2-C4-C5 129°; C8-C9-C10-F11 15°", "relative_energy_kcal_per_mol": 0.00}
{"conformer": "2", "shape": "H14-N1-C2-O3 9°; N1-C2-C4-C5 -51°; C8-C9-C10-F11 139°", "relative_energy_kcal_per_mol": 0.64}

O=C(N[C@H](O)Cl)c1ccccc1

{"conformer": "1", "shape": "O1-C2-N3-C4 -10°; C2-N3-C4-O5 45°; N3-C4-O5-H15 -46°; O1-C2-C7-C8 -157°; hydrogen bond O5-H···O1 1.84 Å", "relative_energy_kcal_per_mol": 0.00}
{"conformer": "2", "shape": "O1-C2-N3-C4 -13°; C2-N3-C4-O5 44°; N3-C4-O5-H15 -43°; O1-C2-C7-C8 155°; hydrogen bond O5-H···O1 1.83 Å", "relative_energy_kcal_per_mol": 0.31}
{"conformer": "3", "shape": "O1-C2-N3-C4 5°; C2-N3-C4-O5 -156°; N3-C4-O5-H15 -169°; O1-C2-C7-C8 157°", "relative_energy_kcal_per_mol": 1.64}
{"conformer": "4", "shape": "O1-C2-N3-C4 -3°; C2-N3-C4-O5 -62°; N3-C4-O5-H15 65°; O1-C2-C7-C8 -162°; hydrogen bond O5-H···O1 2.15 Å", "relative_energy_kcal_per_mol": 2.08}
{"conformer": "5", "shape": "O1-C2-N3-C4 -156°; C2-N3-C4-O5 -114°; N3-C4-O5-H15 -52°; O1-C2-C7-C8 34°", "relative_energy_kcal_per_mol": 5.57}

COC(=O)c1cccc2cc(C(=O)O)[nH]c12

{"conformer": "1", "shape": "C1-O2-C3-O4 0°; O2-C3-C5-C6 0°; C10-C11-C12-O13 -180°; C11-C12-O14-H24 180°; hydrogen bond N15-H···O4 2.20 Å", "relative_energy_kcal_per_mol": 0.00}
{"conformer": "2", "shape": "C1-O2-C3-O4 0°; O2-C3-C5-C6 1°; C10-C11-C12-O13 0°; C11-C12-O14-H24 180°; hydrogen bond N15-H···O4 2.18 Å", "relative_energy_kcal_per_mol": 0.77}
{"conformer": "3", "shape": "C1-O2-C3-O4 0°; O2-C3-C5-C6 180°; C10-C11-C12-O13 -179°; C11-C12-O14-H24 -180°", "relative_energy_kcal_per_mol": 1.26}

C=C/C=C(\C(=O)c1ccncc1)[N+](=O)[O-]

{"conformer": "1", "shape": "C1-C2-C3-C4 -180°; C3-C4-C5-O6 -46°; C4-C5-C7-C8 163°; C3-C4-N13-O14 159°", "relative_energy_kcal_per_mol": 0.00}
{"conformer": "2", "shape": "C1-C2-C3-C4 -40°; C3-C4-C5-O6 70°; C4-C5-C7-C8 -172°; C3-C4-N13-O14 -175°", "relative_energy_kcal_per_mol": 3.69}
{"conformer": "3", "shape": "C1-C2-C3-C4 -40°; C3-C4-C5-O6 72°; C4-C5-C7-C8 11°; C3-C4-N13-O14 -177°", "relative_energy_kcal_per_mol": 3.69}

CC(C)[C@H]1CC[C@@H](N(C)C)C1

{"conformer": "1", "shape": "C1-C2-C4-C5 60°; C6-C7-N8-C9 -61°", "relative_energy_kcal_per_mol": 0.00}
{"conformer": "2", "shape": "C1-C2-C4-C5 -63°; C6-C7-N8-C9 -61°", "relative_energy_kcal_per_mol": 1.27}
{"conformer": "3", "shape": "C1-C2-C4-C5 -63°; C6-C7-N8-C9 -62°", "relative_energy_kcal_per_mol": 1.30}
{"conformer": "4", "shape": "C1-C2-C4-C5 60°; C6-C7-N8-C9 71°", "relative_energy_kcal_per_mol": 1.91}
{"conformer": "5", "shape": "C1-C2-C4-C5 61°; C6-C7-N8-C9 -64°", "relative_energy_kcal_per_mol": 2.07}